Computed bond lengths and angles (gas phase, atoms numbered as in the SMILES, hydrogens last)

**C/N=C\CC(F)F**

bond: length (Å)
C1-N2: 1.459
N2=C3: 1.269
C3-C4: 1.508
C4-C5: 1.507
C5-F6: 1.360
C5-F7: 1.358
C1-H8: 1.090
C1-H9: 1.085
C1-H10: 1.092
C3-H11: 1.089
C4-H12: 1.088
C4-H13: 1.090
C5-H14: 1.090

angle: value (degrees)
C1-N2-C3: 118.8
N2-C3-C4: 128.0
C3-C4-C5: 111.5
C4-C5-F6: 110.0
C4-C5-F7: 109.8
F6-C5-F7: 107.0

**C/N=C/CC(N)=O**

bond: length (Å)
C1-N2: 1.450
N2=C3: 1.268
C3-C4: 1.499
C4-C5: 1.523
C5-N6: 1.348
C5=O7: 1.218
C1-H8: 1.094
C1-H9: 1.088
C1-H10: 1.088
C3-H11: 1.097
C4-H12: 1.091
C4-H13: 1.093
N6-H14: 1.004
N6-H15: 1.011

angle: value (degrees)
C1-N2-C3: 117.5
N2-C3-C4: 125.4
C3-C4-C5: 122.1
C4-C5-N6: 117.2
C4-C5-O7: 119.0
N6-C5-O7: 123.8

**C/N=C\CC(N)=O**

bond: length (Å)
C1-N2: 1.453
N2=C3: 1.273
C3-C4: 1.507
C4-C5: 1.527
C5-N6: 1.357
C5=O7: 1.214
C1-H8: 1.089
C1-H9: 1.091
C1-H10: 1.088
C3-H11: 1.088
C4-H12: 1.088
C4-H13: 1.089
N6-H14: 1.004
N6-H15: 1.002

angle: value (degrees)
C1-N2-C3: 119.6
N2-C3-C4: 127.9
C3-C4-C5: 116.1
C4-C5-N6: 116.4
C4-C5-O7: 120.8
N6-C5-O7: 122.8

**C/N=C\C[C@@H]1CO1**

bond: length (Å)
C1-N2: 1.451
N2=C3: 1.271
C3-C4: 1.510
C4-C5: 1.506
C5-C6: 1.461
C6-O7: 1.432
O7-C5: 1.425
C1-H8: 1.092
C1-H9: 1.088
C1-H10: 1.089
C3-H11: 1.089
C4-H12: 1.090
C4-H13: 1.089
C5-H14: 1.085
C6-H15: 1.082
C6-H16: 1.083

angle: value (degrees)
C1-N2-C3: 120.2
N2-C3-C4: 128.8
C3-C4-C5: 110.4
C4-C5-C6: 121.3
C4-C5-O7: 116.4
C6-C5-O7: 59.5
C5-C6-O7: 59.0
C6-O7-C5: 61.5